Calculated tautomeric equilibria (isolated molecules, 298.15 K, ±0.5 kcal/mol)

{"tautomer_a": "C=COCOC(C)=O", "tautomer_b": "C=COCOC(=C)O", "delta_h_a_to_b_kcal_per_mol": 25.3, "delta_g_a_to_b_kcal_per_mol": 25.9}
{"tautomer_a": "CC(=O)C1CCC(=O)C(C(C)=O)C1", "tautomer_b": "CC(=O)C1CC=C(O)C(C(C)=O)C1", "delta_h_a_to_b_kcal_per_mol": 8.7, "delta_g_a_to_b_kcal_per_mol": 9.1}
{"tautomer_a": "CC(=O)C1CCC(=O)C(C(C)=O)C1", "tautomer_b": "C=C(O)C1CCC(O)=C(C(C)=O)C1", "delta_h_a_to_b_kcal_per_mol": 7.8, "delta_g_a_to_b_kcal_per_mol": 9.5}
{"tautomer_a": "CC(=O)C1CCC(=O)C(C(C)=O)C1", "tautomer_b": "CC(=O)C1CCC(=O)C(=C(C)O)C1", "delta_h_a_to_b_kcal_per_mol": -1.8, "delta_g_a_to_b_kcal_per_mol": -1.3}
{"tautomer_a": "CC(=O)C1CCC(=O)C(C(C)=O)C1", "tautomer_b": "CC(=O)C1CC=C(O)C(=C(C)O)C1", "delta_h_a_to_b_kcal_per_mol": 14.6, "delta_g_a_to_b_kcal_per_mol": 14.8}
{"tautomer_a": "O=C(O)n1ccc(C=NO)c1S", "tautomer_b": "O=NCc1ccn(C(=O)O)c1S", "delta_h_a_to_b_kcal_per_mol": 19.1, "delta_g_a_to_b_kcal_per_mol": 18.2}
{"tautomer_a": "O=C(O)n1ccc(C=NO)c1S", "tautomer_b": "O=C(O)N1C=CC(=CNO)C1=S", "delta_h_a_to_b_kcal_per_mol": 0.9, "delta_g_a_to_b_kcal_per_mol": 1.7}
{"tautomer_a": "O=C(O)n1ccc(C=NO)c1S", "tautomer_b": "O=NCC1C=CN(C(=O)O)C1=S", "delta_h_a_to_b_kcal_per_mol": 21.0, "delta_g_a_to_b_kcal_per_mol": 21.1}
{"tautomer_a": "O=C(O)n1ccc(C=NO)c1S", "tautomer_b": "O=C(O)N1C=CC(C=NO)C1=S", "delta_h_a_to_b_kcal_per_mol": 6.8, "delta_g_a_to_b_kcal_per_mol": 7.1}
{"tautomer_a": "NCCOC=CS", "tautomer_b": "NCCOCC=S", "delta_h_a_to_b_kcal_per_mol": 5.7, "delta_g_a_to_b_kcal_per_mol": 5.7}
{"tautomer_a": "CC(=O)NC=CCC1CC1", "tautomer_b": "CC(O)=NC=CCC1CC1", "delta_h_a_to_b_kcal_per_mol": 11.7, "delta_g_a_to_b_kcal_per_mol": 12.3}
{"tautomer_a": "CC(=O)NC=CCC1CC1", "tautomer_b": "C=C(O)N=CCCC1CC1", "delta_h_a_to_b_kcal_per_mol": 21.4, "delta_g_a_to_b_kcal_per_mol": 22.4}
{"tautomer_a": "CC(=O)NC=CCC1CC1", "tautomer_b": "C=C(O)NC=CCC1CC1", "delta_h_a_to_b_kcal_per_mol": 24.6, "delta_g_a_to_b_kcal_per_mol": 24.7}
{"tautomer_a": "CC(=O)NC=CCC1CC1", "tautomer_b": "CC(=O)N=CCCC1CC1", "delta_h_a_to_b_kcal_per_mol": 6.9, "delta_g_a_to_b_kcal_per_mol": 7.2}
{"tautomer_a": "C#CC(N)C(=O)OCC(N)=O", "tautomer_b": "C#CC(=N)C(O)OCC(N)=O", "delta_h_a_to_b_kcal_per_mol": 15.9, "delta_g_a_to_b_kcal_per_mol": 15.9}
{"tautomer_a": "C#CC(N)C(=O)OCC(N)=O", "tautomer_b": "C#CC(=N)C(O)OCC(=N)O", "delta_h_a_to_b_kcal_per_mol": 27.5, "delta_g_a_to_b_kcal_per_mol": 28.2}
{"tautomer_a": "C#CC(N)C(=O)OCC(N)=O", "tautomer_b": "C#CC(N)C(=O)OC=C(N)O", "delta_h_a_to_b_kcal_per_mol": 24.9, "delta_g_a_to_b_kcal_per_mol": 24.6}
{"tautomer_a": "C#CC(N)C(=O)OCC(N)=O", "tautomer_b": "C#CC(N)=C(O)OC=C(N)O", "delta_h_a_to_b_kcal_per_mol": 40.1, "delta_g_a_to_b_kcal_per_mol": 40.5}
{"tautomer_a": "C#CCC(C)(C)C(N)=O", "tautomer_b": "C#CCC(C)(C)C(=N)O", "delta_h_a_to_b_kcal_per_mol": 11.2, "delta_g_a_to_b_kcal_per_mol": 11.4}
{"tautomer_a": "OC=Cc1ccncc1", "tautomer_b": "O=CCc1ccncc1", "delta_h_a_to_b_kcal_per_mol": -4.9, "delta_g_a_to_b_kcal_per_mol": -5.7}
{"tautomer_a": "OC=Cc1ccncc1", "tautomer_b": "O=CC=C1C=CNC=C1", "delta_h_a_to_b_kcal_per_mol": 4.6, "delta_g_a_to_b_kcal_per_mol": 4.6}